**Conformers, computed (gas phase, atoms numbered as in the SMILES, hydrogens last, machine-learned potential, ±0.1 kcal/mol)**

FC(F)(F)O[C@H]1C[C@H]2[C@@H](OCc3c[nH]nn3)CO[C@H]2C1

{"conformer": "1", "shape": "F1-C2-O5-C6 -68°; C2-O5-C6-C7 74°; C8-C9-O10-C11 -86°; C9-O10-C11-C12 79°; O10-C11-C12-C13 82°", "energy_above_the_lowest_kcal_per_mol": 0.00}
{"conformer": "2", "shape": "F1-C2-O5-C6 56°; C2-O5-C6-C7 152°; C8-C9-O10-C11 -88°; C9-O10-C11-C12 77°; O10-C11-C12-C13 87°", "energy_above_the_lowest_kcal_per_mol": 0.19}
{"conformer": "3", "shape": "F1-C2-O5-C6 -64°; C2-O5-C6-C7 152°; C8-C9-O10-C11 -69°; C9-O10-C11-C12 -64°; O10-C11-C12-C13 -79°", "energy_above_the_lowest_kcal_per_mol": 0.85}
{"conformer": "4", "shape": "F1-C2-O5-C6 -64°; C2-O5-C6-C7 154°; C8-C9-O10-C11 -74°; C9-O10-C11-C12 180°; O10-C11-C12-C13 1°", "energy_above_the_lowest_kcal_per_mol": 1.33}
{"conformer": "5", "shape": "F1-C2-O5-C6 179°; C2-O5-C6-C7 157°; C8-C9-O10-C11 -97°; C9-O10-C11-C12 59°; O10-C11-C12-C13 -108°", "energy_above_the_lowest_kcal_per_mol": 1.99}

FC(F)(F)O[C@H]1C[C@H]2SCC[C@H]2CN1

{"conformer": "1", "shape": "F1-C2-O5-C6 175°; C2-O5-C6-C7 146°; O5 on C6 axial; S9 on C8 axial; C11 on C12 equatorial", "energy_above_the_lowest_kcal_per_mol": 0.00}
{"conformer": "2", "shape": "F1-C2-O5-C6 54°; C2-O5-C6-C7 150°", "energy_above_the_lowest_kcal_per_mol": 0.82}
{"conformer": "3", "shape": "F1-C2-O5-C6 53°; C2-O5-C6-C7 149°", "energy_above_the_lowest_kcal_per_mol": 2.30}
{"conformer": "4", "shape": "F1-C2-O5-C6 54°; C2-O5-C6-C7 148°", "energy_above_the_lowest_kcal_per_mol": 3.98}
{"conformer": "5", "shape": "F1-C2-O5-C6 -47°; C2-O5-C6-C7 -42°", "energy_above_the_lowest_kcal_per_mol": 5.34}

FC(F)(F)O[C@H]1C[C@@H]2SCC[C@@H]2CN1

{"conformer": "1", "shape": "F1-C2-O5-C6 55°; C2-O5-C6-C7 150°; O5 on C6 axial; S9 on C8 equatorial; C11 on C12 axial", "energy_above_the_lowest_kcal_per_mol": 0.00}
{"conformer": "2", "shape": "F1-C2-O5-C6 39°; C2-O5-C6-C7 64°; O5 on C6 axial; S9 on C8 equatorial; C11 on C12 axial", "energy_above_the_lowest_kcal_per_mol": 1.57}
{"conformer": "3", "shape": "F1-C2-O5-C6 -64°; C2-O5-C6-C7 136°; O5 on C6 equatorial; S9 on C8 axial; C11 on C12 equatorial", "energy_above_the_lowest_kcal_per_mol": 4.25}
{"conformer": "4", "shape": "F1-C2-O5-C6 177°; C2-O5-C6-C7 141°; O5 on C6 axial; S9 on C8 equatorial; C11 on C12 axial", "energy_above_the_lowest_kcal_per_mol": 5.15}

FC(F)(F)O[C@H]1CC[C@H](Br)CCCS1

{"conformer": "1", "shape": "F1-C2-O5-C6 -63°; C2-O5-C6-C7 128°", "energy_above_the_lowest_kcal_per_mol": 0.00}
{"conformer": "2", "shape": "F1-C2-O5-C6 54°; C2-O5-C6-C7 137°", "energy_above_the_lowest_kcal_per_mol": 0.85}
{"conformer": "3", "shape": "F1-C2-O5-C6 180°; C2-O5-C6-C7 119°", "energy_above_the_lowest_kcal_per_mol": 2.41}
{"conformer": "4", "shape": "F1-C2-O5-C6 -159°; C2-O5-C6-C7 -52°", "energy_above_the_lowest_kcal_per_mol": 3.72}
{"conformer": "5", "shape": "F1-C2-O5-C6 30°; C2-O5-C6-C7 -88°", "energy_above_the_lowest_kcal_per_mol": 4.86}

FC(F)(F)O[C@H]1CC[C@H](/C=N/c2nnco2)C1

{"conformer": "1", "shape": "F1-C2-O5-C6 -65°; C2-O5-C6-C7 147°; C8-C9-C10-N11 -108°; C10-N11-C12-N13 -30°", "energy_above_the_lowest_kcal_per_mol": 0.00}
{"conformer": "2", "shape": "F1-C2-O5-C6 -176°; C2-O5-C6-C7 101°; C8-C9-C10-N11 -112°; C10-N11-C12-N13 -30°", "energy_above_the_lowest_kcal_per_mol": 0.15}
{"conformer": "3", "shape": "F1-C2-O5-C6 56°; C2-O5-C6-C7 149°; C8-C9-C10-N11 -109°; C10-N11-C12-N13 20°", "energy_above_the_lowest_kcal_per_mol": 0.17}
{"conformer": "4", "shape": "F1-C2-O5-C6 -56°; C2-O5-C6-C7 100°; C8-C9-C10-N11 125°; C10-N11-C12-N13 -24°", "energy_above_the_lowest_kcal_per_mol": 0.64}
{"conformer": "5", "shape": "F1-C2-O5-C6 57°; C2-O5-C6-C7 151°; C8-C9-C10-N11 129°; C10-N11-C12-N13 -22°", "energy_above_the_lowest_kcal_per_mol": 0.69}

FC(F)(F)O[C@H]1CC[C@H](/C=N\c2nnco2)C1

{"conformer": "1", "shape": "F1-C2-O5-C6 -64°; C2-O5-C6-C7 148°; C8-C9-C10-N11 98°; C10-N11-C12-N13 -36°", "energy_above_the_lowest_kcal_per_mol": 0.00}
{"conformer": "2", "shape": "F1-C2-O5-C6 55°; C2-O5-C6-C7 148°; C8-C9-C10-N11 147°; C10-N11-C12-N13 37°", "energy_above_the_lowest_kcal_per_mol": 0.06}
{"conformer": "3", "shape": "F1-C2-O5-C6 -177°; C2-O5-C6-C7 100°; C8-C9-C10-N11 148°; C10-N11-C12-N13 35°", "energy_above_the_lowest_kcal_per_mol": 0.07}
{"conformer": "4", "shape": "F1-C2-O5-C6 176°; C2-O5-C6-C7 149°; C8-C9-C10-N11 149°; C10-N11-C12-N13 34°", "energy_above_the_lowest_kcal_per_mol": 0.08}
{"conformer": "5", "shape": "F1-C2-O5-C6 -58°; C2-O5-C6-C7 90°; C8-C9-C10-N11 95°; C10-N11-C12-N13 -32°", "energy_above_the_lowest_kcal_per_mol": 0.41}